Electron affinities of radicals (computed, isolated molecules, 298.15 K, ±3 kJ/mol)

| radical | anion | electron affinity (kJ/mol) |
| --- | --- | --- |
| CCC(C)(CB(O)O)C1CCC(NC(=O)[CH]SC)N1 | CCC(C)(CB(O)O)C1CCC(NC(=O)[CH-]SC)N1 | 192 |
| CCC(C)(CB([O])O)C1CCC(NC(=O)CSC)N1 | CCC(C)(CB([O-])O)C1CCC(NC(=O)CSC)N1 | 327 |
| CCC(C)(CB(O)O)C1CCC([N]C(=O)CSC)N1 | CCC(C)(CB(O)O)C1CCC([N-]C(=O)CSC)N1 | 327 |